# Electron affinities of radicals (computed, isolated molecules, 298.15 K, ±0.02 eV)

radical,anion,electron affinity (eV)
[NH]NC(Cc1nncs1)C1CCCNC1,[NH-]NC(Cc1nncs1)C1CCCNC1,0.668
N[N]C(Cc1nncs1)C1CCCNC1,N[N-]C(Cc1nncs1)C1CCCNC1,1.044
NNC(Cc1nncs1)C1CCC[N]C1,NNC(Cc1nncs1)C1CCC[N-]C1,1.338
N[N]C(O)n1ccnc1,N[N-]C(O)n1ccnc1,1.460
[NH]NC1(C(=O)c2nnsn2)CNCN(C(=O)OC2CCOCC2)C1,[NH-]NC1(C(=O)c2nnsn2)CNCN(C(=O)OC2CCOCC2)C1,1.632
N[N]C1(C(=O)c2nnsn2)CNCN(C(=O)OC2CCOCC2)C1,N[N-]C1(C(=O)c2nnsn2)CNCN(C(=O)OC2CCOCC2)C1,1.707
NNC1(C(=O)c2nnsn2)C[N]CN(C(=O)OC2CCOCC2)C1,NNC1(C(=O)c2nnsn2)C[N-]CN(C(=O)OC2CCOCC2)C1,1.985
[NH]NC1(C=NO)CCC(S)C1,[NH-]NC1(C=NO)CCC(S)C1,0.614
N[N]C1(C=NO)CCC(S)C1,N[N-]C1(C=NO)CCC(S)C1,0.804
NNC1(C=N[O])CCC(S)C1,NNC1(C=N[O-])CCC(S)C1,2.008
NNC1(C=NO)CCC([S])C1,NNC1(C=NO)CCC([S-])C1,2.466
[NH]NC1(F)CC(N)CS1,[NH-]NC1(F)CC(N)CS1,0.700
[NH]C1CSC(F)(NN)C1,[NH-]C1CSC(F)(NN)C1,1.507
[NH]NC1(N)NCCO1,[NH-]NC1(N)NCCO1,0.578
[NH]C1(NN)NCCO1,[NH-]C1(NN)NCCO1,1.825
NNC1(N)[N]CCO1,NNC1(N)[N-]CCO1,1.598